## Computed geometry (gas phase, Å, at the energy minimum)

21
C11H8S2
C -0.7596 1.2729 -1.1449
C 1.6782 -1.1560 0.8385
H -1.6235 4.6798 -1.2255
H -0.9005 -2.0715 -1.2910
C 1.2024 -2.7763 2.4278
C 0.5879 -1.7470 0.2576
C 0.6905 -0.7284 -2.1191
H 1.2380 -3.3966 3.3070
H 2.2019 -0.3257 0.3884
S -0.0072 -3.0267 1.2408
C -0.0808 -1.4093 -1.0233
S -0.4166 2.7198 -2.0173
C -2.0818 2.8581 -0.0794
C -1.6660 1.5049 -0.1385
H 1.4663 -0.8492 -2.8514
H -2.7879 3.2459 0.6377
C -0.1443 0.0271 -1.4673
H -2.0023 0.7232 0.5255
C 2.0308 -1.7476 2.0825
C -1.4861 3.6279 -1.0405
H 2.8605 -1.4251 2.6925
SMILES: C1=C(c2cccs2)[C@@H]1c1cccs1

16
C6H7NS2
H 0.7174 -0.7848 2.2554
H -2.4628 0.1559 -0.7057
N 2.4753 -0.9201 -0.6101
C 0.5640 0.5334 -0.8505
S -1.2561 1.0017 1.2107
H -1.0109 2.1993 -0.9923
C -2.5399 0.0412 0.3727
H -2.4622 -1.0063 0.6493
C 0.9822 -0.5713 1.2300
H -3.4926 0.4394 0.7135
S -0.2993 1.5920 -1.9552
H 2.0411 0.0881 -2.3459
C 2.1089 -1.1407 0.6559
C 1.7182 -0.0974 -1.3285
C 0.1752 0.2735 0.4707
H 2.7415 -1.8040 1.2301
SMILES: CSc1ccncc1S

24
C7H13NO3
C 1.2931 -0.6105 0.3917
C -2.4576 0.0350 0.3778
C -2.3327 0.0143 -1.1497
H 1.4200 -1.2604 1.2640
H 2.3612 0.8620 -0.7291
O -2.7365 1.3293 0.8734
H -1.8954 1.8052 0.8183
C 3.7637 -0.6398 -0.0709
H 3.6340 -1.2986 -0.9297
H -1.1172 -1.6218 0.6985
O -1.6945 -0.8512 -1.7247
C 2.5322 0.2279 0.1405
O -0.0077 1.3908 0.4267
H -3.4020 1.7402 -1.2244
H -2.9392 1.0771 -2.7697
C -1.2086 -0.5791 0.9937
C 0.0341 0.1835 0.5881
N -3.0167 0.9940 -1.7733
H 2.6856 0.9032 0.9832
H -3.3219 -0.5823 0.6279
H 3.9572 -1.2659 0.8007
H 1.0926 -1.2853 -0.4477
H -1.2929 -0.5359 2.0820
H 4.6493 -0.0318 -0.2473
SMILES: CCCC(=O)C[C@@H](O)C(N)=O